# Computed isomers (isolated molecules, 298.15 K, ±0.4 kcal/mol)

## C5H11NO2S2

isomer: enthalpy above the lowest of these (kcal/mol)
COCCSSCC(N)=O: 0.0
COC[C@H](S)C(=O)NCS: 7.2
CS(=O)(=O)[C@H]1CCNCS1: 11.3
NS(=O)(=O)CSC1CCC1: 22.2

## C14H15FO

CC(=O)C/C=C(\c1ccc(F)cc1)C1CC1: 0.0
CC(=O)C/C=C(/c1ccc(F)cc1)C1CC1: 0.2